Reaction enthalpies from bond strengths (computed, gas phase, 298.15 K, bond dissociation enthalpies in kcal/mol, ±0.6 kcal/mol)

CCc1nccc(C(=O)OC)n1 + methane (C) → methyl acetate (COC(C)=O) + CCc1ncccn1
Broken: C-C in CCc1nccc(C(=O)OC)n1 98.2, C-H in methane (C) 104.7
Formed: C-C in methyl acetate (COC(C)=O) 94.5, C-H in CCc1ncccn1 106.1
ΔH = 202.9 - 200.6 = 2.3 kcal/mol